# Reaction energies (calculated, isolated molecules, 298.15 K, ±0.5 kcal/mol)

{"reaction": "CCC(O)CC#N = CC=CCC#N + O", "reaction_enthalpy_kcal_per_mol": 11.0}
{"reaction": "CCC(O)CC#N + C = CCC + N#CCCO", "reaction_enthalpy_kcal_per_mol": 7.3}
{"reaction": "CC#CC[N+](=O)[O-] + [H][H] = CC=CC[N+](=O)[O-]", "reaction_enthalpy_kcal_per_mol": -42.6}
{"reaction": "CC#CC[N+](=O)[O-] + ClCl = O=[N+]([O-])CC#CCCl + Cl", "reaction_enthalpy_kcal_per_mol": -22.7}
{"reaction": "N=C(N)CCF + [H][H] = NC(N)CCF", "reaction_enthalpy_kcal_per_mol": -12.7}
{"reaction": "N=C(N)CCF + ClCl = N=C(N)C(Cl)CF + Cl", "reaction_enthalpy_kcal_per_mol": -27.0}
{"reaction": "CSCC(C)C[N+](=O)[O-] + ClCl = CSC(Cl)C(C)C[N+](=O)[O-] + Cl", "reaction_enthalpy_kcal_per_mol": -28.6}
{"reaction": "CSCC(C)C[N+](=O)[O-] + 3 [H][H] = CSCC(C)CN + 2 O", "reaction_enthalpy_kcal_per_mol": -101.9}
{"reaction": "CC(C)C=CC=N + Br = CC(C)C(Br)CC=N", "reaction_enthalpy_kcal_per_mol": -13.4}
{"reaction": "CC(C)C=CC=N + ClCl = CC(C)(Cl)C=CC=N + Cl", "reaction_enthalpy_kcal_per_mol": -31.8}
{"reaction": "CC(=O)OCOB(O)O + ClCl = CC(=O)OC(Cl)OB(O)O + Cl", "reaction_enthalpy_kcal_per_mol": -28.6}
{"reaction": "CC(=O)OCOB(O)O + O = CC(=O)O + OCOB(O)O", "reaction_enthalpy_kcal_per_mol": 2.3}